# Calculated geometry (isolated molecules, Å, at the energy minimum)

31
C8H15N5O3
H 0.389 -0.977 -3.551
C 0.645 -1.128 -2.504
H -2.030 -1.197 -2.137
C -0.648 -0.398 1.806
N -0.816 0.302 0.724
H 2.226 -1.947 -0.638
H -0.809 -1.313 4.462
H -2.165 1.603 2.528
H -1.674 0.162 -3.213
O 2.749 -0.264 -3.247
N 2.768 -1.540 -1.381
C -0.190 -0.131 -1.676
H 3.746 -1.358 -1.250
H -2.274 0.464 -1.575
H 1.352 1.384 -1.403
C 0.348 1.295 -1.816
C -1.638 -0.181 -2.179
H 0.401 1.560 -2.871
O 0.004 -1.544 1.638
O -0.295 -0.605 4.063
H -1.916 1.351 4.266
C 2.148 -0.927 -2.419
H -0.306 1.995 -1.300
N 0.288 -1.607 0.253
H 0.376 -2.147 -2.225
H 0.085 2.257 2.339
C -1.443 1.320 3.289
H 0.375 1.957 3.933
N -1.150 -0.106 3.049
N -0.331 2.220 3.259
C -0.219 -0.503 -0.221

Structure: CC(C)(CC(N)=O)c1noc(N(O)CN)n1